Calculated conformers (isolated molecules, atoms numbered as in the SMILES, hydrogens last, from a machine-learned potential, ±0.4 kJ/mol):

CN(CNN)c1cccnc1

conformer: shape, relative energy (kJ/mol)
1: C1-N2-C3-N4 93°; N2-C3-N4-N5 -55°; C3-N4-N5-H18 89°; C1-N2-C6-C7 6°, 0.0
2: C1-N2-C3-N4 81°; N2-C3-N4-N5 51°; C3-N4-N5-H18 -30°; C1-N2-C6-C7 -174°, 1.6
3: C1-N2-C3-N4 -117°; N2-C3-N4-N5 51°; C3-N4-N5-H18 -34°; C1-N2-C6-C7 -172°, 4.2
4: C1-N2-C3-N4 56°; N2-C3-N4-N5 75°; C3-N4-N5-H18 31°; C1-N2-C6-C7 171°, 6.2
5: C1-N2-C3-N4 75°; N2-C3-N4-N5 178°; C3-N4-N5-H18 154°; C1-N2-C6-C7 14°, 7.8

CN(CNN)c1cnn[nH]1

1: C1-N2-C3-N4 -157°; N2-C3-N4-N5 72°; C3-N4-N5-H17 36°; C1-N2-C6-C7 9°, 0.0
2: C1-N2-C3-N4 -174°; N2-C3-N4-N5 45°; C3-N4-N5-H17 -4°; C1-N2-C6-C7 -14°, 3.2
3: C1-N2-C3-N4 -153°; N2-C3-N4-N5 177°; C3-N4-N5-H17 155°; C1-N2-C6-C7 10°, 5.6
4: C1-N2-C3-N4 -157°; N2-C3-N4-N5 71°; C3-N4-N5-H17 -49°; C1-N2-C6-C7 9°, 6.5
5: C1-N2-C3-N4 -139°; N2-C3-N4-N5 53°; C3-N4-N5-H17 -33°; C1-N2-C6-C7 -153°, 15.1

CN(CNN)c1nc2c(o1)CCCC2

1: C1-N2-C3-N4 137°; N2-C3-N4-N5 -58°; C3-N4-N5-H21 -158°; C1-N2-C6-N7 168°, 0.0
2: C1-N2-C3-N4 144°; N2-C3-N4-N5 -53°; C3-N4-N5-H21 33°; C1-N2-C6-N7 157°, 0.5
3: C1-N2-C3-N4 136°; N2-C3-N4-N5 -52°; C3-N4-N5-H21 32°; C1-N2-C6-N7 -12°, 4.1
4: C1-N2-C3-N4 81°; N2-C3-N4-N5 54°; C3-N4-N5-H21 85°; C1-N2-C6-N7 166°, 5.2
5: C1-N2-C3-N4 74°; N2-C3-N4-N5 -175°; C3-N4-N5-H21 155°; C1-N2-C6-N7 -152°, 6.4

CN(CNO)[C@@](N)(O[C@@H](Cl)OC(=O)c1nn(C#N)cc1F)B(O)O

1: C1-N2-C3-N4 -77°; N2-C3-N4-O5 -80°; C3-N4-O5-H31 103°; C1-N2-C6-N7 55°; N2-C6-N7-H32 166°; hydrogen bond O24-H···N7 2.19 Å, 0.0
2: C1-N2-C3-N4 -127°; N2-C3-N4-O5 60°; C3-N4-O5-H31 127°; C1-N2-C6-N7 71°; N2-C6-N7-H32 22°; hydrogen bond N7-H···O23 2.24 Å, 15.7
3: C1-N2-C3-N4 -82°; N2-C3-N4-O5 -177°; C3-N4-O5-H31 -126°; C1-N2-C6-N7 64°; N2-C6-N7-H32 9°; hydrogen bond N7-H···O24 2.23 Å, 21.4

CN(CNO)[C@@](N)(O[C@H](Cl)OC(=O)c1nn(C#N)cc1F)B(O)O

1: C1-N2-C3-N4 86°; N2-C3-N4-O5 60°; C3-N4-O5-H31 125°; C1-N2-C6-N7 -42°; N2-C6-N7-H32 -166°; hydrogen bond O24-H···O5 1.83 Å, 0.0
2: C1-N2-C3-N4 73°; N2-C3-N4-O5 81°; C3-N4-O5-H31 -104°; C1-N2-C6-N7 75°; N2-C6-N7-H32 33°, 5.8
3: C1-N2-C3-N4 85°; N2-C3-N4-O5 172°; C3-N4-O5-H31 125°; C1-N2-C6-N7 -162°; N2-C6-N7-H32 -172°, 18.8
4: C1-N2-C3-N4 65°; N2-C3-N4-O5 86°; C3-N4-O5-H31 -101°; C1-N2-C6-N7 74°; N2-C6-N7-H32 -167°, 22.9
5: C1-N2-C3-N4 84°; N2-C3-N4-O5 173°; C3-N4-O5-H31 125°; C1-N2-C6-N7 -56°; N2-C6-N7-H32 88°, 32.5

CN(CNO)[C@@H]1C[C@@H](O)[C@@H](N)CO1

1: C1-N2-C3-N4 97°; N2-C3-N4-O5 -68°; C3-N4-O5-H20 93°; C1-N2-C6-C7 68°; C7-C8-O9-H25 -171°; N2 on C6 equatorial; O9 on C8 axial; N11 on C10 equatorial; hydrogen bond O5-H···O13 2.00 Å, 0.0
2: C1-N2-C3-N4 87°; N2-C3-N4-O5 52°; C3-N4-O5-H20 -42°; C1-N2-C6-C7 -164°; C7-C8-O9-H25 -171°; N2 on C6 equatorial; O9 on C8 axial; N11 on C10 equatorial; hydrogen bond O5-H···N2 2.14 Å, 0.6
3: C1-N2-C3-N4 -74°; N2-C3-N4-O5 -79°; C3-N4-O5-H20 104°; C1-N2-C6-C7 60°; C7-C8-O9-H25 -60°; N2 on C6 equatorial; O9 on C8 axial; N11 on C10 equatorial, 2.8
4: C1-N2-C3-N4 78°; N2-C3-N4-O5 79°; C3-N4-O5-H20 -106°; C1-N2-C6-C7 -164°; C7-C8-O9-H25 -62°; N2 on C6 equatorial; O9 on C8 axial; N11 on C10 equatorial, 4.1
5: C1-N2-C3-N4 167°; N2-C3-N4-O5 94°; C3-N4-O5-H20 -91°; C1-N2-C6-C7 -44°; C7-C8-O9-H25 83°; N2 on C6 axial; O9 on C8 equatorial; N11 on C10 axial; hydrogen bond O5-H···O13 1.88 Å; hydrogen bond O9-H···N11 2.15 Å, 4.3